Deprotonation enthalpies, calculated (gas phase, 298.15 K, machine-learned potential, ±2 kJ/mol)

Cc1ccc(CN)nn1:

ion formed: atom; deprotonation enthalpy (kJ/mol)
- Cc1ccc(C[NH-])nn1: N; 1607.1

CC(=O)CC(O)C(F)F:

- [CH2-]C(=O)CC(O)C(F)F: C; 1467.5
- CC(=O)[CH-]C(O)C(F)F: C; 1468.7
- CC(=O)CC([O-])C(F)F: O; 1488.6

N#CC(N)C[N+](=O)[O-]:

- N#CC(N)[CH-][N+](=O)[O-]: C; 1425.8
- N#CC([NH-])C[N+](=O)[O-]: N; 1518.2